# Conformers of N[C@@H](CC=O)c1ccc(F)cc1, computed (isolated molecules, atoms numbered as in the SMILES, hydrogens last, ±0.1 kcal/mol)

| conformer | shape | relative energy (kcal/mol) |
| --- | --- | --- |
| 1 | H13-N1-C2-C3 68°; N1-C2-C3-C4 -65°; C2-C3-C4-O5 -2°; N1-C2-C6-C7 142° | 0.00 |
| 2 | H13-N1-C2-C3 177°; N1-C2-C3-C4 61°; C2-C3-C4-O5 -8°; N1-C2-C6-C7 149°; hydrogen bond N1-H···O5 2.25 Å | 2.04 |
| 3 | H13-N1-C2-C3 50°; N1-C2-C3-C4 -70°; C2-C3-C4-O5 99°; N1-C2-C6-C7 145° | 2.35 |
| 4 | H13-N1-C2-C3 60°; N1-C2-C3-C4 179°; C2-C3-C4-O5 104°; N1-C2-C6-C7 -45° | 2.38 |
| 5 | H13-N1-C2-C3 63°; N1-C2-C3-C4 64°; C2-C3-C4-O5 138°; N1-C2-C6-C7 -31° | 3.08 |